Computed bond strengths (isolated molecules, 298.15 K, ±0.5 kcal/mol)

**CSCCCCCCc1ccccc1**

bond	radicals formed	bond dissociation enthalpy (kcal/mol)
C-S	[CH3] (methyl radical) + [S]CCCCCCc1ccccc1	73.0
C-S	C[S] + [CH2]CCCCCc1ccccc1	73.2
C-C	[CH2]SC + [CH2]CCCCc1ccccc1	81.9
C-C	[CH2]CSC + [CH2]CCCc1ccccc1	88.3
C-C	[CH2]CCSC + [CH2]CCc1ccccc1	89.5
C-C	[CH2]CCCSC + [CH2]Cc1ccccc1	90.1
C-C	[CH2]CCCCSC + [CH2]c1ccccc1 (benzyl radical)	77.8
C-C	[CH2]CCCCCSC + [c]1ccccc1 (phenyl radical)	103.3
C-H	[CH2]SCCCCCCc1ccccc1 + [H] (hydrogen atom)	93.7
C-H	CS[CH]CCCCCc1ccccc1 + [H] (hydrogen atom)	91.9
C-H	CSC[CH]CCCCc1ccccc1 + [H] (hydrogen atom)	97.1
C-H	CSCC[CH]CCCc1ccccc1 + [H] (hydrogen atom)	97.7
C-H	CSCCC[CH]CCc1ccccc1 + [H] (hydrogen atom)	97.6
C-H	CSCCCC[CH]Cc1ccccc1 + [H] (hydrogen atom)	98.5
C-H	CSCCCCC[CH]c1ccccc1 + [H] (hydrogen atom)	89.2
C-H	CSCCCCCCc1[c]cccc1 + [H] (hydrogen atom)	112.4
C-H	CSCCCCCCc1c[c]ccc1 + [H] (hydrogen atom)	111.8
C-H	CSCCCCCCc1cc[c]cc1 + [H] (hydrogen atom)	112.7

**BrC1COC(C2CC2)C1**

bond	radicals formed	bond dissociation enthalpy (kcal/mol)
C-Br	[Br] (bromine atom) + [CH]1COC(C2CC2)C1	69.1
C-C	BrC1C[CH]OC1 + [CH]1CC1	95.8
C-H	Br[C]1COC(C2CC2)C1 + [H] (hydrogen atom)	97.4
C-H	BrC1[CH]OC(C2CC2)C1 + [H] (hydrogen atom)	87.4
C-H	BrC1CO[C](C2CC2)C1 + [H] (hydrogen atom)	92.5
C-H	BrC1COC([C]2CC2)C1 + [H] (hydrogen atom)	107.3
C-H	BrC1COC(C2[CH]C2)C1 + [H] (hydrogen atom)	109.1
C-H	BrC1[CH]C(C2CC2)OC1 + [H] (hydrogen atom)	95.8

**O=C=CCc1cccs1**

bond	radicals formed	bond dissociation enthalpy (kcal/mol)
C-C	[CH]=C=O + [CH2]c1cccs1	76.8
C-C	[CH2]C=C=O + [c]1cccs1	95.9
C-H	O=C=[C]Cc1cccs1 + [H] (hydrogen atom)	102.1
C-H	O=C=C[CH]c1cccs1 + [H] (hydrogen atom)	77.5
C-H	O=C=CCc1[c]ccs1 + [H] (hydrogen atom)	115.4
C-H	O=C=CCc1c[c]cs1 + [H] (hydrogen atom)	115.2
C-H	O=C=CCc1cc[c]s1 + [H] (hydrogen atom)	117.6

**CS(=O)(=O)CCCCOS(=O)(=O)O**

bond	radicals formed	bond dissociation enthalpy (kcal/mol)
C-S	[CH3] (methyl radical) + O=[S](=O)CCCCOS(=O)(=O)O	75.5
C-S	C[S](=O)=O + [CH2]CCCOS(=O)(=O)O	79.1
C-C	[CH2]S(C)(=O)=O + [CH2]CCOS(=O)(=O)O	99.5
C-C	[CH2]CS(C)(=O)=O + [CH2]COS(=O)(=O)O	96.4
C-C	[CH2]CCS(C)(=O)=O + [CH2]OS(=O)(=O)O	99.3
C-O	[CH2]CCCS(C)(=O)=O + [O]S(=O)(=O)O	97.9
O-S	CS(=O)(=O)CCCC[O] + O=[S](=O)O	92.0
O-S	CS(=O)(=O)CCCCO[S](=O)=O + [OH] (hydroxyl radical)	99.1
C-H	[CH2]S(=O)(=O)CCCCOS(=O)(=O)O + [H] (hydrogen atom)	106.0
C-H	CS(=O)(=O)[CH]CCCOS(=O)(=O)O + [H] (hydrogen atom)	98.9
C-H	CS(=O)(=O)C[CH]CCOS(=O)(=O)O + [H] (hydrogen atom)	97.9
C-H	CS(=O)(=O)CC[CH]COS(=O)(=O)O + [H] (hydrogen atom)	99.4
C-H	CS(=O)(=O)CCC[CH]OS(=O)(=O)O + [H] (hydrogen atom)	98.5
O-H	CS(=O)(=O)CCCCOS([O])(=O)=O + [H] (hydrogen atom)	115.5